A distorted molecule: computed positions (Å) and forces (eV/Å, ±0.009); atoms in the order of the SMILES, hydrogens last

## CC(=O)/C=C/[C@H]1C[C@@H]1c1ccco1

Energy above the relaxed shape: 2.736 eV

{"atoms": ["C", "C", "O", "C", "C", "C", "C", "C", "C", "C", "C", "C", "O", "H", "H", "H", "H", "H", "H", "H", "H", "H", "H", "H", "H"],
 "positions": [[0.31, -3.831, -2.896], [-0.55, -2.648, -2.534], [-1.792, -2.585, -2.749], [0.119, -1.517, -1.714], [-0.476, -0.577, -1.322], [0.142, 0.498, -0.471], [-0.372, 1.947, -0.658], [-0.797, 1.207, 0.618], [-0.107, 1.583, 1.878], [-0.464, 1.576, 3.199], [0.55, 2.006, 3.962], [1.549, 2.405, 3.134], [1.146, 2.185, 1.874], [-0.428, -4.468, -3.561], [0.975, -3.419, -3.618], [0.674, -4.385, -2.117], [1.234, -1.751, -1.522], [-1.581, -0.431, -1.503], [1.174, 0.44, -0.299], [0.322, 2.79, -0.644], [-1.097, 2.173, -1.423], [-1.793, 0.896, 0.676], [-1.461, 1.045, 3.505], [0.603, 2.097, 5.006], [2.418, 2.816, 3.156]],
 "forces": [[-4.352, 0.473, -4.036], [-2.941, 1.093, 1.58], [3.358, -0.337, 0.113], [7.929, -12.637, -5.475], [-7.097, 11.789, 5.419], [-3.103, 1.392, -0.574], [0.169, -0.483, 0.239], [3.835, 0.856, -1.248], [0.49, 1.177, 0.898], [-5.534, -3.611, -1.822], [2.855, 1.582, 1.94], [-5.394, -2.419, -0.701], [-0.582, -0.792, -2.342], [1.535, 0.795, 1.479], [1.377, -0.091, -0.17], [1.239, -1.023, 1.855], [-1.795, 0.723, -0.173], [1.22, -0.337, -0.044], [1.129, -0.245, 0.642], [0.129, -0.571, 0.628], [-0.474, -0.543, -0.014], [-1.134, -0.528, 0.238], [2.102, 1.349, -0.29], [-0.137, -0.031, 1.041], [5.179, 2.417, 0.818]]}